# Computed reaction thermochemistry (isolated molecules, 298.15 K, ±0.03 eV)

| reaction | reaction enthalpy (eV) |
| --- | --- |
| NC(=O)OCCc1cc(N)cnn1 + C (methane) → CCc1cc(N)cnn1 + COC(N)=O | 0.274 |
| NC(=O)OCCc1cc(N)cnn1 + ClCl (chlorine) → NC(=O)OC(Cl)Cc1cc(N)cnn1 + Cl (hydrogen chloride) | -1.310 |
| NC(=O)OCCc1cc(N)cnn1 + ClCl (chlorine) → NC(=O)OCC(Cl)c1cc(N)cnn1 + Cl (hydrogen chloride) | -1.223 |
| NC(=O)OCCc1cc(N)cnn1 + O (water) → NC(=O)O + Nc1cnnc(CCO)c1 | 0.075 |
| NC(=O)OCCc1cc(N)cnn1 + ClCl (chlorine) → NC(=O)OCCc1cc(N)c(Cl)nn1 + Cl (hydrogen chloride) | -1.350 |
| NC(=O)OCCc1cc(N)cnn1 + O (water) → N (ammonia) + Nc1cnnc(CCOC(=O)O)c1 | 0.177 |
| NC(=O)OCCc1cc(N)cnn1 + O[N+](=O)[O-] (nitric acid) → NC(=O)OCCc1cc(N)c([N+](=O)[O-])nn1 + O (water) | -1.246 |
| NC(=O)OCCc1cc(N)cnn1 + C (methane) → CCOC(N)=O + Cc1cc(N)cnn1 | 0.145 |
| CSCC(C)CN + C (methane) → CCCSC + CCN (ethylamine) | 0.203 |
| CSCC(C)CN + ClCl (chlorine) → CSC(Cl)C(C)CN + Cl (hydrogen chloride) | -1.330 |
| CSCC(C)CN + OO (hydrogen peroxide) → CC(CN)CS(C)=O + O (water) | -2.346 |
| CSCC(C)CN + C (methane) → CCCN + CCSC | 0.209 |
| CSCC(C)CN + ClCl (chlorine) → CC(CN)CSCCl + Cl (hydrogen chloride) | -1.207 |